Calculated binding of pairs of molecules (isolated molecules, best geometry found, against the relaxed molecules far apart, machine-learned potential, ±0.4 kJ/mol)

pair                                    binding energy (kJ/mol)
CCC(F)F with CS (methanethiol)          13.5
N#C[C@@H](O)CF with C=O (formaldehyde)  34.1
O=COCCF with CC (ethane)                7.6
CN(C)CC=O with COC (dimethyl ether)     17.1